**Weakest bonds, calculated (gas phase, 298.15 K, from a machine-learned potential, ±0.5 kcal/mol)**

| molecule | weakest bond | bond dissociation enthalpy (kcal/mol) |
| --- | --- | --- |
| COC1CN([N+](=O)[O-])CCO1 | N-N | 47.0 |